Molecules relaxed and distorted, computed positions (bohr). Atoms in the order of the SMILES, hydrogens last

CO[C@@](O)(C[S@](C)=O)C(C)(C)C:

0.0920 hartree higher:
| atom | x (bohr) | y (bohr) | z (bohr) |
| --- | --- | --- | --- |
| C1 | 2.015 | 3.935 | -0.146 |
| O2 | 0.590 | 1.846 | -1.131 |
| C3 | 0.016 | -0.024 | 0.728 |
| O4 | 0.321 | 0.702 | 3.195 |
| C5 | -2.878 | -0.201 | 0.399 |
| S6 | -4.775 | 2.436 | 1.072 |
| C7 | -4.724 | 4.066 | -1.701 |
| O8 | -3.444 | 4.005 | 3.042 |
| C9 | 1.391 | -2.328 | 0.017 |
| C10 | 4.328 | -1.937 | 0.336 |
| C11 | 0.879 | -4.664 | 1.891 |
| C12 | 0.791 | -3.401 | -2.577 |
| H13 | 3.910 | 3.258 | 0.915 |
| H14 | 2.696 | 5.049 | -1.878 |
| H15 | 1.082 | 5.156 | 1.024 |
| H16 | -0.501 | 1.993 | 3.642 |
| H17 | -3.560 | -1.948 | 1.498 |
| H18 | -3.234 | -0.745 | -1.595 |
| H19 | -2.731 | 4.457 | -2.212 |
| H20 | -5.713 | 5.708 | -1.403 |
| H21 | -5.736 | 2.994 | -3.307 |
| H22 | 4.919 | -0.396 | -1.061 |
| H23 | 5.287 | -3.644 | -0.024 |
| H24 | 4.721 | -1.161 | 2.218 |
| H25 | 2.024 | -6.245 | 1.607 |
| H26 | -1.201 | -5.155 | 1.633 |
| H27 | 0.999 | -3.937 | 3.878 |
| H28 | 1.245 | -1.672 | -3.904 |
| H29 | 2.124 | -4.819 | -3.256 |
| H30 | -0.943 | -3.965 | -3.013 |

Relaxed:
| atom | x (bohr) | y (bohr) | z (bohr) |
| --- | --- | --- | --- |
| C1 | 2.154 | 3.990 | -0.133 |
| O2 | 0.669 | 1.965 | -1.082 |
| C3 | -0.045 | 0.036 | 0.677 |
| O4 | 0.500 | 0.679 | 3.161 |
| C5 | -2.909 | -0.338 | 0.329 |
| S6 | -4.840 | 2.373 | 1.152 |
| C7 | -4.655 | 4.115 | -1.746 |
| O8 | -3.416 | 3.877 | 3.085 |
| C9 | 1.446 | -2.410 | 0.047 |
| C10 | 4.270 | -1.850 | 0.298 |
| C11 | 0.758 | -4.530 | 1.885 |
| C12 | 0.911 | -3.260 | -2.661 |
| H13 | 3.864 | 3.329 | 0.800 |
| H14 | 2.664 | 5.105 | -1.781 |
| H15 | 1.081 | 5.161 | 1.178 |
| H16 | -0.680 | 2.008 | 3.645 |
| H17 | -3.556 | -1.843 | 1.569 |
| H18 | -3.377 | -0.815 | -1.615 |
| H19 | -2.691 | 4.454 | -2.226 |
| H20 | -5.673 | 5.867 | -1.409 |
| H21 | -5.602 | 3.028 | -3.214 |
| H22 | 4.876 | -0.460 | -1.094 |
| H23 | 5.334 | -3.584 | -0.033 |
| H24 | 4.728 | -1.160 | 2.181 |
| H25 | 1.932 | -6.178 | 1.492 |
| H26 | -1.206 | -5.121 | 1.691 |
| H27 | 1.078 | -3.949 | 3.831 |
| H28 | 1.228 | -1.722 | -3.990 |
| H29 | 2.175 | -4.811 | -3.149 |
| H30 | -1.016 | -3.953 | -2.888 |

C#Cc1cccc(Cc2ccc(Cl)cc2)c1:

0.0259 hartree higher:
| atom | x (bohr) | y (bohr) | z (bohr) |
| --- | --- | --- | --- |
| C1 | 9.544 | -0.026 | -3.720 |
| C2 | 7.595 | 0.713 | -2.791 |
| C3 | 5.274 | 1.573 | -1.701 |
| C4 | 5.276 | 3.431 | 0.168 |
| C5 | 3.000 | 4.235 | 1.206 |
| C6 | 0.732 | 3.198 | 0.396 |
| C7 | 0.699 | 1.342 | -1.482 |
| C8 | -1.774 | 0.213 | -2.342 |
| C9 | -3.187 | -1.079 | -0.229 |
| C10 | -2.082 | -3.086 | 1.078 |
| C11 | -3.250 | -4.487 | 3.145 |
| C12 | -5.765 | -3.487 | 3.679 |
| Cl13 | -7.368 | -4.992 | 6.103 |
| C14 | -6.902 | -1.492 | 2.424 |
| C15 | -5.599 | -0.300 | 0.472 |
| C16 | 2.976 | 0.543 | -2.515 |
| H17 | 11.257 | -0.672 | -4.540 |
| H18 | 7.047 | 4.226 | 0.797 |
| H19 | 3.000 | 5.673 | 2.659 |
| H20 | -1.031 | 3.815 | 1.230 |
| H21 | -2.970 | 1.690 | -3.144 |
| H22 | -1.404 | -1.140 | -3.854 |
| H23 | -0.197 | -3.700 | 0.577 |
| H24 | -2.499 | -5.858 | 4.026 |
| H25 | -8.774 | -0.882 | 2.962 |
| H26 | -6.485 | 1.258 | -0.515 |
| H27 | 2.991 | -0.893 | -3.969 |

Relaxed:
| atom | x (bohr) | y (bohr) | z (bohr) |
| --- | --- | --- | --- |
| C1 | 9.544 | -0.026 | -3.720 |
| C2 | 7.595 | 0.713 | -2.791 |
| C3 | 5.274 | 1.573 | -1.701 |
| C4 | 5.276 | 3.431 | 0.168 |
| C5 | 3.000 | 4.235 | 1.206 |
| C6 | 0.732 | 3.198 | 0.396 |
| C7 | 0.699 | 1.342 | -1.482 |
| C8 | -1.774 | 0.213 | -2.342 |
| C9 | -3.187 | -1.079 | -0.229 |
| C10 | -2.082 | -3.086 | 1.078 |
| C11 | -3.353 | -4.299 | 3.024 |
| C12 | -5.765 | -3.487 | 3.679 |
| Cl13 | -7.368 | -4.992 | 6.103 |
| C14 | -6.902 | -1.492 | 2.424 |
| C15 | -5.599 | -0.300 | 0.472 |
| C16 | 2.976 | 0.543 | -2.515 |
| H17 | 11.257 | -0.672 | -4.540 |
| H18 | 7.047 | 4.226 | 0.797 |
| H19 | 3.000 | 5.673 | 2.659 |
| H20 | -1.031 | 3.815 | 1.230 |
| H21 | -2.970 | 1.690 | -3.144 |
| H22 | -1.404 | -1.140 | -3.854 |
| H23 | -0.197 | -3.700 | 0.577 |
| H24 | -2.499 | -5.858 | 4.026 |
| H25 | -8.774 | -0.882 | 2.962 |
| H26 | -6.485 | 1.258 | -0.515 |
| H27 | 2.991 | -0.893 | -3.969 |